## Calculated electron affinities of radicals (gas phase, 298.15 K, from a machine-learned potential, ±0.6 kcal/mol)

radical	anion	electron affinity (kcal/mol)
[S]c1c[nH]c2cc(C3CC3)ccc12	[S-]c1c[nH]c2cc(C3CC3)ccc12	44.2
SC1=C[N]c2cc(C3CC3)ccc21	Sc1c[n-]c2cc(C3CC3)ccc12	57.0